Isomers (calculated, isolated molecules, 298.15 K)

**C7H12OS (±0.8 kJ/mol)**

isomer: enthalpy above the lowest of these (kJ/mol)
- CS[C@@H]1O[C@@H]1C1CCC1: 5
- CS[C@@H]1O[C@H]1C1CCC1: 0

**C11H15NO2 (±3 kJ/mol)**

- COc1ccc([C@@H]2O[C@H]2N(C)C)cc1: 224
- COc1ccc([C@@H]2N[C@H]2CCO)cc1: 190
- CO[C@@H]1CN(c2ccccc2)CCO1: 134
- CCNC(=O)Cc1ccc(OC)cc1: 27
- CCCNC(=O)c1cccc(CO)c1: 4
- CCCC(=O)Nc1cccc(CO)c1: 0

**C11H13F2NOS (±1.1 kJ/mol)**

- C/C(=C\C(F)F)c1ccccc1SCNO: 9
- C/C(=C/C(F)F)c1ccccc1SCNO: 0

**C11H13NO2 (±1 kJ/mol)**

- COc1cccc(/C=C\CC(N)=O)c1: 4
- COc1cccc(/C=C/CC(N)=O)c1: 0

**C13H27NO4S3 (±1.3 kJ/mol)**

- CO[C@@H]1C[C@@H]([C@@](C)(CCO)CS(N)(=O)=O)CC[C@H](SC)S1: 6
- CO[C@@H]1C[C@@H]([C@](C)(CCO)CS(N)(=O)=O)CC[C@@H](SC)S1: 1
- CO[C@@H]1C[C@@H]([C@@](C)(CCO)CS(N)(=O)=O)CC[C@@H](SC)S1: 0
- CO[C@@H]1C[C@@H]([C@](C)(CCO)CS(N)(=O)=O)CC[C@H](SC)S1: 0

**C4H5N3O2S (±1.9 kJ/mol)**

- CCc1snnc1[N+](=O)[O-]: 389
- CSc1c[nH]c([N+](=O)[O-])n1: 310
- CS(=O)(=O)c1cnncn1: 215
- OCO/N=C\c1ncns1: 203
- CSc1n[nH]c(C(=O)O)n1: 0

**C12H12O5 (±3 kJ/mol)**

- COC(=O)C(=O)CC(=O)c1ccc(OC)cc1: 174
- COc1ccc(C(=O)CCC(=O)C(=O)O)cc1: 112
- COC(=O)C(=O)CCC(=O)Oc1ccccc1: 109
- COC(=O)CC(=O)c1cccc(OC(C)=O)c1: 76
- COC(=O)CC(=O)c1cccc(C(=O)OC)c1: 75
- CC(=O)COC(=O)c1cccc(OC(C)=O)c1: 67
- COC(=O)COC(=O)c1cccc(C(C)=O)c1: 67
- COC(=O)c1cccc(C(=O)OCC(C)=O)c1: 65
- CC(=O)OCC(=O)c1cccc(OC(C)=O)c1: 65
- COC(=O)c1cccc(C(=O)COC(C)=O)c1: 64
- CC(=O)OCOC(=O)c1cccc(C(C)=O)c1: 41
- O=C(O)CCC(=O)OC(=O)Cc1ccccc1: 0

**C7H16FN3S (±0.9 kJ/mol)**

- CN(C)[C@@H]1CN[C@@H](F)S[C@@H]1CN: 7
- CN(C)[C@@H]1CN[C@H](F)S[C@@H]1CN: 0